Calculated tautomers (gas phase, 298.15 K, ±0.6 kcal/mol):

tautomer A,tautomer B,ΔH (A to B) (kcal/mol),ΔG (A to B) (kcal/mol)
C=C(O)OC=NC(=O)C[Si](C)(C)C,CC(=O)OC=NC(=O)C[Si](C)(C)C,-20.5,-22.0
CC(=O)OC=NC(O)=C[Si](C)(C)C,CC(=O)OC=NC(=O)C[Si](C)(C)C,-14.8,-14.9
C=C(O)OC=NC(O)=C[Si](C)(C)C,CC(=O)OC=NC(=O)C[Si](C)(C)C,-36.7,-37.9
CC(C)CNS(=O)(=O)C=C(N)O,CC(C)CNS(=O)(=O)CC(N)=O,-13.8,-14.0
CC(C)CNS(=O)(=O)CC(=N)O,CC(C)CNS(=O)(=O)CC(N)=O,-13.7,-13.7